Bond strengths (calculated, gas phase, 298.15 K, ±0.4 kcal/mol):

**CC(O)CCN(C)C**

{"bond": "C-N", "radicals_formed": "C[N]CCC(C)O + [CH3]", "bond_dissociation_enthalpy_kcal_per_mol": 79.0}
{"bond": "C-N", "radicals_formed": "[CH2]CC(C)O + C[N]C", "bond_dissociation_enthalpy_kcal_per_mol": 82.2}
{"bond": "C-C", "radicals_formed": "[CH2]C(C)O + [CH2]N(C)C", "bond_dissociation_enthalpy_kcal_per_mol": 85.2}
{"bond": "C-C", "radicals_formed": "[CH3] + CN(C)CC[CH]O", "bond_dissociation_enthalpy_kcal_per_mol": 85.6}
{"bond": "C-C", "radicals_formed": "C[CH]O + [CH2]CN(C)C", "bond_dissociation_enthalpy_kcal_per_mol": 89.7}
{"bond": "C-H", "radicals_formed": "C[C](O)CCN(C)C + [H]", "bond_dissociation_enthalpy_kcal_per_mol": 92.4}
{"bond": "C-H", "radicals_formed": "CC(O)C[CH]N(C)C + [H]", "bond_dissociation_enthalpy_kcal_per_mol": 93.2}
{"bond": "C-H", "radicals_formed": "[CH2]N(C)CCC(C)O + [H]", "bond_dissociation_enthalpy_kcal_per_mol": 94.6}
{"bond": "C-O", "radicals_formed": "C[CH]CCN(C)C + [OH]", "bond_dissociation_enthalpy_kcal_per_mol": 99.3}
{"bond": "C-H", "radicals_formed": "CC(O)[CH]CN(C)C + [H]", "bond_dissociation_enthalpy_kcal_per_mol": 100.5}
{"bond": "C-H", "radicals_formed": "[CH2]C(O)CCN(C)C + [H]", "bond_dissociation_enthalpy_kcal_per_mol": 102.6}
{"bond": "O-H", "radicals_formed": "CC([O])CCN(C)C + [H]", "bond_dissociation_enthalpy_kcal_per_mol": 108.7}

**CC(O)CCS**

{"bond": "C-S", "radicals_formed": "[CH2]CC(C)O + [SH]", "bond_dissociation_enthalpy_kcal_per_mol": 74.5}
{"bond": "C-C", "radicals_formed": "[CH2]C(C)O + [CH2]S", "bond_dissociation_enthalpy_kcal_per_mol": 84.4}
{"bond": "C-C", "radicals_formed": "C[CH]O + [CH2]CS", "bond_dissociation_enthalpy_kcal_per_mol": 86.0}
{"bond": "S-H", "radicals_formed": "CC(O)CC[S] + [H]", "bond_dissociation_enthalpy_kcal_per_mol": 87.5}
{"bond": "C-C", "radicals_formed": "[CH3] + O[CH]CCS", "bond_dissociation_enthalpy_kcal_per_mol": 87.5}
{"bond": "C-H", "radicals_formed": "CC(O)C[CH]S + [H]", "bond_dissociation_enthalpy_kcal_per_mol": 92.8}
{"bond": "C-H", "radicals_formed": "C[C](O)CCS + [H]", "bond_dissociation_enthalpy_kcal_per_mol": 93.0}
{"bond": "C-O", "radicals_formed": "C[CH]CCS + [OH]", "bond_dissociation_enthalpy_kcal_per_mol": 96.1}
{"bond": "C-H", "radicals_formed": "CC(O)[CH]CS + [H]", "bond_dissociation_enthalpy_kcal_per_mol": 97.8}
{"bond": "C-H", "radicals_formed": "[CH2]C(O)CCS + [H]", "bond_dissociation_enthalpy_kcal_per_mol": 102.7}
{"bond": "O-H", "radicals_formed": "CC([O])CCS + [H]", "bond_dissociation_enthalpy_kcal_per_mol": 105.7}